# Conformers, computed (gas phase, atoms numbered as in the SMILES, hydrogens last, machine-learned potential, ±0.1 kcal/mol)

## O=C(O)[C@H]1CCc2[nH]c(Cc3ccccc3)cc21

conformer	shape	energy above the lowest (kcal/mol)
1	O1-C2-O3-H19 -2°; O1-C2-C4-C5 -14°; N8-C9-C10-C11 40°; C9-C10-C11-C12 -110°	0.00
2	O1-C2-O3-H19 -2°; O1-C2-C4-C5 -13°; N8-C9-C10-C11 -54°; C9-C10-C11-C12 129°	0.02
3	O1-C2-O3-H19 -1°; O1-C2-C4-C5 -7°; N8-C9-C10-C11 -47°; C9-C10-C11-C12 129°	0.46
4	O1-C2-O3-H19 -1°; O1-C2-C4-C5 -9°; N8-C9-C10-C11 44°; C9-C10-C11-C12 64°	0.47
5	O1-C2-O3-H19 2°; O1-C2-C4-C5 143°; N8-C9-C10-C11 -45°; C9-C10-C11-C12 119°	0.85

## CC(=O)ON1CCO[C@H](C(=O)O)C1

conformer	shape	energy above the lowest (kcal/mol)
1	C1-C2-O4-N5 -172°; C2-O4-N5-C6 -86°; O8-C9-C10-O11 -175°; C9-C10-O12-H22 -2°; O4 on N5 equatorial; C10 on C9 equatorial; hydrogen bond O12-H···O8 1.91 Å	0.00
2	C1-C2-O4-N5 -177°; C2-O4-N5-C6 -85°; O8-C9-C10-O11 -175°; C9-C10-O12-H22 -2°; O4 on N5 equatorial; C10 on C9 equatorial; hydrogen bond O12-H···O8 1.91 Å	0.08
3	C1-C2-O4-N5 -177°; C2-O4-N5-C6 -86°; O8-C9-C10-O11 -156°; C9-C10-O12-H22 178°; O4 on N5 equatorial; C10 on C9 equatorial	2.02
4	C1-C2-O4-N5 -1°; C2-O4-N5-C6 -123°; O8-C9-C10-O11 -177°; C9-C10-O12-H22 -1°; O4 on N5 equatorial; C10 on C9 equatorial; hydrogen bond O12-H···O8 1.92 Å	2.50
5	C1-C2-O4-N5 179°; C2-O4-N5-C6 63°; O8-C9-C10-O11 -179°; C9-C10-O12-H22 -1°; O4 on N5 equatorial; C10 on C9 equatorial; hydrogen bond O12-H···O8 1.91 Å	3.07

## O=C[C@H]1CC[C@H](Cl)CN1

conformer	shape	energy above the lowest (kcal/mol)
1	O1-C2-C3-C4 13°; C2 on C3 axial; Cl7 on C6 axial	0.00
2	O1-C2-C3-C4 -138°; C2 on C3 equatorial; Cl7 on C6 equatorial	0.10
3	O1-C2-C3-C4 -106°; C2 on C3 equatorial; Cl7 on C6 equatorial	0.76
4	O1-C2-C3-C4 -134°; C2 on C3 axial; Cl7 on C6 axial	1.87
5	O1-C2-C3-C4 13°; C2 on C3 axial; Cl7 on C6 axial	2.93

## CC(=O)Oc1ccc2ccc(C(F)(F)F)cc2n1

conformer	shape	energy above the lowest (kcal/mol)
1	C1-C2-O4-C5 180°; C2-O4-C5-C6 58°; C10-C11-C12-F13 57°	0.00
2	C1-C2-O4-C5 179°; C2-O4-C5-C6 -73°; C10-C11-C12-F13 -171°	0.18
3	C1-C2-O4-C5 35°; C2-O4-C5-C6 -152°; C10-C11-C12-F13 60°	2.55

## O=Cc1ccc(S)o1

conformer	shape	energy above the lowest (kcal/mol)
1	O1-C2-C3-C4 1°; C5-C6-S7-H12 120°	0.00
2	O1-C2-C3-C4 1°; C5-C6-S7-H12 -2°	0.96

## COC(=O)[C@H](Br)CCCc1ccccc1

conformer	shape	energy above the lowest (kcal/mol)
1	C1-O2-C3-O4 -1°; O2-C3-C5-Br6 -82°; C3-C5-C7-C8 -61°; C5-C7-C8-C9 -58°; C7-C8-C9-C10 80°	0.00
2	C1-O2-C3-O4 -3°; O2-C3-C5-Br6 -90°; C3-C5-C7-C8 -62°; C5-C7-C8-C9 -58°; C7-C8-C9-C10 -56°	0.62